## Electron affinities of radicals (computed, gas phase, 298.15 K, ±0.5 kcal/mol)

radical,anion,electron affinity (kcal/mol)
C=CC1=CC=C(N(C)C)[N]1,C=Cc1ccc(N(C)C)[n-]1,37.3
CO[CH]C(=O)N(C)CC(=O)OC,CO[CH-]C(=O)N(C)CC(=O)OC,33.0
COCC(=O)N(C)[CH]C(=O)OC,COCC(=O)N(C)[CH-]C(=O)OC,46.9
[CH2]C(=O)OCOC(=O)C(O)C(F)(F)F,[CH2-]C(=O)OCOC(=O)C(O)C(F)(F)F,57.7
CC(=O)OCOC(=O)[C](O)C(F)(F)F,CC(=O)OCOC(=O)[C-](O)C(F)(F)F,55.3
CC(=O)OCOC(=O)C([O])C(F)(F)F,CC(=O)OCOC(=O)C([O-])C(F)(F)F,76.2
[CH2]C(=O)COC(=O)CP(C)(C)=O,[CH2-]C(=O)COC(=O)CP(C)(C)=O,60.5
CC(=O)[CH]OC(=O)CP(C)(C)=O,CC(=O)[CH-]OC(=O)CP(C)(C)=O,57.9
CC(=O)COC(=O)[CH]P(C)(C)=O,CC(=O)COC(=O)[CH-]P(C)(C)=O,71.9
[CH2]C(=O)COC(=O)OCOc1ccccc1,[CH2-]C(=O)COC(=O)OCOc1ccccc1,59.5